A molecule relaxed and distorted: calculated positions (Å); atoms in the order of the SMILES, hydrogens last

C=C(C)CC(=O)NCOc1ccccc1:

Relaxed:
atom,x (Å),y (Å),z (Å)
C1,1.797,1.260,2.798
C2,1.909,0.758,1.566
C3,1.599,1.557,0.334
C4,2.333,-0.666,1.336
C5,1.222,-1.557,0.801
O6,1.421,-2.419,-0.036
N7,0.002,-1.330,1.363
C8,-1.203,-1.979,0.934
O9,-2.149,-1.052,0.437
C10,-1.866,-0.402,-0.736
C11,-2.673,0.701,-1.011
C12,-2.487,1.418,-2.183
C13,-1.494,1.046,-3.086
C14,-0.696,-0.053,-2.802
C15,-0.872,-0.788,-1.630
H16,2.037,0.664,3.670
H17,1.481,2.281,2.962
H18,2.474,1.607,-0.315
H19,1.292,2.570,0.586
H20,0.801,1.087,-0.246
H21,2.691,-1.112,2.266
H22,3.140,-0.724,0.606
H23,-0.077,-0.565,2.013
H24,-1.710,-2.444,1.774
H25,-0.928,-2.734,0.200
H26,-3.435,0.977,-0.297
H27,-3.118,2.271,-2.389
H28,-1.347,1.608,-3.997
H29,0.081,-0.353,-3.492
H30,-0.225,-1.629,-1.429

159.1 kcal/mol higher:
atom,x (Å),y (Å),z (Å)
C1,1.800,1.315,2.631
C2,1.857,0.749,1.582
C3,1.599,1.625,0.301
C4,2.412,-0.613,1.492
C5,1.209,-1.527,0.790
O6,1.482,-2.563,0.011
N7,0.040,-1.289,1.439
C8,-1.255,-1.914,0.887
O9,-2.195,-1.159,0.506
C10,-1.928,-0.358,-0.792
C11,-2.637,0.783,-1.009
C12,-2.440,1.410,-2.182
C13,-1.403,1.046,-3.144
C14,-0.827,-0.018,-2.860
C15,-0.861,-0.717,-1.576
H16,1.973,0.679,3.591
H17,1.415,2.279,3.107
H18,2.517,1.625,-0.268
H19,1.388,2.483,0.509
H20,0.752,1.072,-0.359
H21,2.677,-1.056,2.354
H22,3.295,-0.805,0.610
H23,-0.007,-0.516,2.068
H24,-1.769,-2.571,1.816
H25,-1.006,-2.774,0.191
H26,-3.460,1.002,-0.281
H27,-3.156,2.241,-2.333
H28,-1.318,1.708,-4.117
H29,0.208,-0.455,-3.484
H30,-0.293,-1.593,-1.461